Calculated conformers of OCn1ncc2cnnnc21 (gas phase, atoms numbered as in the SMILES, hydrogens last, ±0.1 kcal/mol)

conformer  shape                               relative energy (kcal/mol)
1          H12-O1-C2-N3 74°; O1-C2-N3-N4 110°  0.00
2          H12-O1-C2-N3 -69°; O1-C2-N3-N4 72°  0.20